**Computed bonds broken and formed (gas phase, 298.15 K, bond dissociation enthalpies in kcal/mol, from a machine-learned potential, ±0.7 kcal/mol)**

FC(F)(F)c1ncccc1Cc1ccccc1 + CCl (chloromethane) -> C (methane) + FC(F)(F)c1ncccc1C(Cl)c1ccccc1
Broken: H-C in FC(F)(F)c1ncccc1Cc1ccccc1 84.0, C-Cl in CCl (chloromethane) 83.6
Formed: H-C in C (methane) 104.7, C-Cl in FC(F)(F)c1ncccc1C(Cl)c1ccccc1 65.6
ΔH = 167.6 - 170.3 = -2.7 kcal/mol